Effects of one substituent, computed (gas phase, 298.15 K, ±0.5 kcal/mol):

Bond dissociation enthalpy:

| substituent | molecule | product | bond dissociation enthalpy (kcal/mol) |
| --- | --- | --- | --- |
| methylthio | CSCCCC(C)=O | CSCC[CH]C(C)=O + [H] | 92.3 |
| carboxy | CC(=O)CCCC(=O)O | CC(=O)[CH]CCC(=O)O + [H] | 92.3 |
| trifluoromethyl | CC(=O)CCCC(F)(F)F | CC(=O)[CH]CCC(F)(F)F + [H] | 92.6 |
| tert-butyl | CC(=O)CCCC(C)(C)C | CC(=O)[CH]CCC(C)(C)C + [H] | 91.7 |
| chloro | CC(=O)CCCCl | CC(=O)[CH]CCCl + [H] | 93.1 |
| carbamoyl | CC(=O)CCCC(N)=O | CC(=O)[CH]CCC(N)=O + [H] | 91.8 |
| nitro | CC(=O)CCC[N+](=O)[O-] | CC(=O)[CH]CC[N+](=O)[O-] + [H] | 93.7 |
| acetyl | CC(=O)CCCC(C)=O | CC(=O)[CH]CCC(C)=O + [H] | 91.8 |

| substituent | molecule | product | bond dissociation enthalpy (kcal/mol) |
| --- | --- | --- | --- |
| hydroxymethyl | OCc1cccc(O)c1 | OCc1[c]c(O)ccc1 + [H] | 114.2 |
| formyl | O=Cc1cccc(O)c1 | O=Cc1[c]c(O)ccc1 + [H] | 114.9 |
| nitro | O=[N+]([O-])c1cccc(O)c1 | O=[N+]([O-])c1[c]c(O)ccc1 + [H] | 116.3 |
| fluoro | Oc1cccc(F)c1 | Oc1[c]c(F)ccc1 + [H] | 116.1 |
| chloro | Oc1cccc(Cl)c1 | Oc1[c]c(Cl)ccc1 + [H] | 115.2 |
| amino | Nc1cccc(O)c1 | Nc1[c]c(O)ccc1 + [H] | 114.4 |
| trifluoromethyl | Oc1cccc(C(F)(F)F)c1 | Oc1[c]c(C(F)(F)F)ccc1 + [H] | 114.9 |
| methyl | Cc1cccc(O)c1 | Cc1[c]c(O)ccc1 + [H] | 113.1 |

Deprotonation enthalpy:

| substituent | molecule | product | deprotonation enthalpy (kcal/mol) |
| --- | --- | --- | --- |
| 4-chlorophenyl | CC(=O)OC(Cc1ccc(Cl)cc1)C(=O)O | CC(=O)O[C-](Cc1ccc(Cl)cc1)C(=O)O | 358.3 |
| H | CC(=O)OC(C)C(=O)O | CC(=O)O[C-](C)C(=O)O | 362.6 |
| 2-hydroxyethyl | CC(=O)OC(CCCO)C(=O)O | CC(=O)O[C-](CCCO)C(=O)O | 361.4 |
| methoxycarbonyl | COC(=O)CC(OC(C)=O)C(=O)O | COC(=O)C[C-](OC(C)=O)C(=O)O | 359.3 |
| 2-furyl | CC(=O)OC(Cc1ccco1)C(=O)O | CC(=O)O[C-](Cc1ccco1)C(=O)O | 358.7 |
| dihydroxyboryl | CC(=O)OC(CB(O)O)C(=O)O | CC(=O)O[C-](CB(O)O)C(=O)O | 359.0 |